## Calculated conformers (gas phase, atoms numbered as in the SMILES, hydrogens last, machine-learned potential, ±0.4 kJ/mol)

### C#CCC/N=C(/CBr)OC

| conformer | shape | energy above the lowest (kJ/mol) |
| --- | --- | --- |
| 1 | C2-C3-C4-N5 -179°; C3-C4-N5-C6 176°; N5-C6-C7-Br8 -106°; N5-C6-O9-C10 -167° | 0.0 |
| 2 | C2-C3-C4-N5 176°; C3-C4-N5-C6 84°; N5-C6-C7-Br8 107°; N5-C6-O9-C10 164° | 1.1 |
| 3 | C2-C3-C4-N5 68°; C3-C4-N5-C6 -155°; N5-C6-C7-Br8 107°; N5-C6-O9-C10 163° | 2.3 |
| 4 | C2-C3-C4-N5 -176°; C3-C4-N5-C6 -86°; N5-C6-C7-Br8 105°; N5-C6-O9-C10 168° | 3.0 |

### C#CCC/N=C(\CBr)OC

| conformer | shape | energy above the lowest (kJ/mol) |
| --- | --- | --- |
| 1 | C2-C3-C4-N5 67°; C3-C4-N5-C6 -107°; N5-C6-C7-Br8 -85°; N5-C6-O9-C10 2° | 0.0 |
| 2 | C2-C3-C4-N5 176°; C3-C4-N5-C6 117°; N5-C6-C7-Br8 -80°; N5-C6-O9-C10 3° | 3.7 |
| 3 | C2-C3-C4-N5 176°; C3-C4-N5-C6 101°; N5-C6-C7-Br8 88°; N5-C6-O9-C10 -3° | 5.8 |
| 4 | C2-C3-C4-N5 65°; C3-C4-N5-C6 -138°; N5-C6-C7-Br8 87°; N5-C6-O9-C10 -4° | 6.8 |

### C=CC(C=C)N/C=C/N

| conformer | shape | energy above the lowest (kJ/mol) |
| --- | --- | --- |
| 1 | C1-C2-C3-C4 -120°; C2-C3-C4-C5 119°; C2-C3-N6-C7 -173°; C3-N6-C7-C8 126°; C7-C8-N9-H20 -12° | 0.0 |
| 2 | C1-C2-C3-C4 -121°; C2-C3-C4-C5 103°; C2-C3-N6-C7 -164°; C3-N6-C7-C8 -8°; C7-C8-N9-H20 10° | 0.4 |
| 3 | C1-C2-C3-C4 105°; C2-C3-C4-C5 101°; C2-C3-N6-C7 -165°; C3-N6-C7-C8 -9°; C7-C8-N9-H20 11° | 1.0 |
| 4 | C1-C2-C3-C4 -13°; C2-C3-C4-C5 115°; C2-C3-N6-C7 63°; C3-N6-C7-C8 128°; C7-C8-N9-H20 13° | 1.0 |
| 5 | C1-C2-C3-C4 -117°; C2-C3-C4-C5 15°; C2-C3-N6-C7 70°; C3-N6-C7-C8 5°; C7-C8-N9-H20 -135° | 2.6 |